Conformers (calculated, isolated molecules, atoms numbered as in the SMILES, hydrogens last, machine-learned potential, ±0.1 kcal/mol):

**CN(C)CN(C)/C=C/B(O)O**

{"conformer": "1", "shape": "C1-N2-C4-N5 171°; N2-C4-N5-C6 -62°; C4-N5-C7-C8 -167°; C7-C8-B9-O10 -1°; C8-B9-O10-H25 -180°", "relative_energy_kcal_per_mol": 0.00}
{"conformer": "2", "shape": "C1-N2-C4-N5 -171°; N2-C4-N5-C6 61°; C4-N5-C7-C8 165°; C7-C8-B9-O10 175°; C8-B9-O10-H25 180°", "relative_energy_kcal_per_mol": 1.61}
{"conformer": "3", "shape": "C1-N2-C4-N5 -66°; N2-C4-N5-C6 -61°; C4-N5-C7-C8 -166°; C7-C8-B9-O10 -1°; C8-B9-O10-H25 180°", "relative_energy_kcal_per_mol": 3.02}
{"conformer": "4", "shape": "C1-N2-C4-N5 -63°; N2-C4-N5-C6 -86°; C4-N5-C7-C8 -174°; C7-C8-B9-O10 180°; C8-B9-O10-H25 180°", "relative_energy_kcal_per_mol": 3.80}

**CN(C)CN(C)/C=C/C(=O)O**

{"conformer": "1", "shape": "C1-N2-C4-N5 170°; N2-C4-N5-C6 -62°; C4-N5-C7-C8 -169°; C7-C8-C9-O10 0°; C8-C9-O11-H25 -180°", "relative_energy_kcal_per_mol": 0.00}
{"conformer": "2", "shape": "C1-N2-C4-N5 63°; N2-C4-N5-C6 86°; C4-N5-C7-C8 174°; C7-C8-C9-O10 1°; C8-C9-O11-H25 180°", "relative_energy_kcal_per_mol": 0.74}
{"conformer": "3", "shape": "C1-N2-C4-N5 -63°; N2-C4-N5-C6 -85°; C4-N5-C7-C8 -173°; C7-C8-C9-O10 -180°; C8-C9-O11-H25 -180°", "relative_energy_kcal_per_mol": 1.45}
{"conformer": "4", "shape": "C1-N2-C4-N5 63°; N2-C4-N5-C6 -103°; C4-N5-C7-C8 -172°; C7-C8-C9-O10 1°; C8-C9-O11-H25 180°", "relative_energy_kcal_per_mol": 2.03}